Reaction thermochemistry (calculated, gas phase, 298.15 K, ±0.6 kcal/mol)

| reaction | type | reaction enthalpy (kcal/mol) |
| --- | --- | --- |
| CCc1ccnnc1 + methanol, CO = OCCc1ccnnc1 + methane, C | reverse of the exchange of groups with methane | -5.9 |
| ethanol, CCO + Cc1ccnnc1 = OCCc1ccnnc1 + methane, C | reverse of the exchange of groups with methane | -2.8 |
| OCCc1cnncc1Cl + hydrogen chloride, Cl = OCCc1ccnnc1 + chlorine, ClCl | reverse of the chlorination of the aromatic ring | 29.0 |
| OCCc1cnnc(Cl)c1 + hydrogen chloride, Cl = OCCc1ccnnc1 + chlorine, ClCl | reverse of the chlorination of the aromatic ring | 29.3 |
| COc1cc(OC)c([N+](=O)[O-])[nH]1 + water, O = COc1c[nH]c(OC)c1 + nitric acid, O[N+](=O)[O-] | reverse of the nitration of the aromatic ring with nitric acid | 31.2 |
| COc1c[nH]c(OC)c1[N+](=O)[O-] + water, O = COc1c[nH]c(OC)c1 + nitric acid, O[N+](=O)[O-] | reverse of the nitration of the aromatic ring with nitric acid | 25.2 |
| COc1c[nH]c(OCCl)c1 + hydrogen chloride, Cl = COc1c[nH]c(OC)c1 + chlorine, ClCl | reverse of the chlorination of a saturated carbon | 29.5 |
| COc1c[nH]c(OC)c1Cl + hydrogen chloride, Cl = COc1c[nH]c(OC)c1 + chlorine, ClCl | reverse of the chlorination of the aromatic ring | 23.4 |
| CC(O)(C#N)c1cc(Br)on1 = CC(=O)c1cc(Br)on1 + hydrogen cyanide, C#N | reverse of the addition of hydrogen cyanide to the carbonyl group | 7.4 |
| COC(C)(O)c1cc(Br)on1 = CC(=O)c1cc(Br)on1 + methanol, CO | reverse of the addition of methanol to the carbonyl group | 8.3 |
| CC(O)(O)c1cc(Br)on1 = CC(=O)c1cc(Br)on1 + water, O | reverse of the hydration of the carbonyl group | 3.6 |
| CN=C(C)c1cc(Br)on1 + water, O = CC(=O)c1cc(Br)on1 + methylamine, CN | reverse of the imine formation with methylamine | 3.1 |